Electron affinities of radicals (calculated, gas phase, 298.15 K, ±2 kJ/mol)

radical: anion | electron affinity (kJ/mol)
- CC(C[CH]C=O)[N+](=O)[O-]: CC(C[CH-]C=O)[N+](=O)[O-] | 218